Binding of pairs of molecules, calculated (gas phase, best geometry found, against the relaxed molecules far apart, ±0.4 kJ/mol):

pair                                        energy gained on contact (kJ/mol)  closest contact
CC(=S)CO with acetic acid, CC(=O)O          37.2                               H···O 1.95 Å
P/C=C/S with aniline, Nc1ccccc1             30.9                               H···C 2.61 Å
C[S@@](=O)CC=S with fluoroform, FC(F)F      23.6                               O···H 2.22 Å
C=C(C)CN with methylamine, CN               19.9                               H···N 2.26 Å
[SiH3]C1CC1 with chlorobenzene, Clc1ccccc1  14.8                               H···C 2.92 Å
S=CBr with benzene, c1ccccc1                19.0                               H···C 2.65 Å
ethane, CC with formamide, NC=O             8.1                                H···H 2.31 Å
CC#CC(C)=N with acetic acid, CC(=O)O        44.7                               N···H 1.77 Å
CN(C)C=C=O with thiophene, c1ccsc1          15.3                               N···H 2.43 Å
C=C[C@@H]1CCO1 with formaldehyde, C=O       21.1                               H···O 2.55 Å
C=CC(=C)CCl with c1cnc[nH]1                 26.9                               Cl···H 2.61 Å
CC(=O)C[SiH3] with methanol, CO             33.2                               O···H 1.90 Å

19
CC(=S)CO and CC(=O)O, energy gained on contact 37.2 kJ/mol
C -0.0445 2.4642 0.0455
C -0.8332 1.2906 -0.4350
S -2.2055 0.7834 0.2727
C -0.2996 0.6027 -1.6727
O 1.1028 0.6224 -1.7765
H 0.9142 2.1138 0.4305
H 0.1850 3.1257 -0.7912
H -0.5807 3.0000 0.8218
H -0.6840 1.1576 -2.5323
H -0.7100 -0.4076 -1.7260
H 1.4448 0.1130 -1.0308
C -0.1773 -2.4484 0.3953
C 0.5863 -1.4485 1.1992
O 1.3785 -0.6457 0.7598
O 0.2827 -1.5018 2.5019
H 0.3246 -2.6178 -0.5511
H -0.2916 -3.3770 0.9463
H -1.1691 -2.0339 0.2093
H 0.7768 -0.7928 2.9333

23
P/C=C/S and Nc1ccccc1, energy gained on contact 30.9 kJ/mol
P 0.9020 0.6725 -2.7584
C -0.2983 1.8233 -2.0397
C -0.9350 1.4801 -0.9136
S -2.1340 2.4961 -0.1435
H 1.9587 1.5846 -2.9828
H 0.4716 0.7298 -4.1036
H -0.4955 2.7814 -2.5070
H -0.7435 0.5345 -0.4230
H -2.2260 1.7660 0.9721
N 0.8678 -2.4881 -0.5967
C 0.5031 -1.6016 0.4171
C 1.3845 -0.5900 0.8119
C 1.0375 0.2871 1.8295
C -0.1864 0.1694 2.4832
C -1.0584 -0.8457 2.1039
C -0.7212 -1.7225 1.0786
H 0.0899 -3.0007 -0.9794
H 1.3901 -2.0423 -1.3363
H 2.3375 -0.4944 0.3091
H 1.7278 1.0694 2.1126
H -0.4496 0.8514 3.2786
H -2.0108 -0.9578 2.6038
H -1.4117 -2.5024 0.7836

17
C[S@@](=O)CC=S and FC(F)F, energy gained on contact 23.6 kJ/mol
C -0.0032 0.5253 -1.3647
S 0.1806 1.4690 0.1480
O -0.4969 0.7017 1.2245
C 1.9762 1.2193 0.3871
C 2.3318 -0.2207 0.4713
S 3.3040 -0.9825 -0.5693
H 0.6577 0.9391 -2.1247
H 0.2260 -0.5208 -1.1750
H -1.0420 0.6314 -1.6660
H 2.4960 1.7274 -0.4236
H 2.1680 1.7250 1.3350
H 1.8570 -0.7657 1.2834
F -3.1387 -0.4311 -0.4064
C -2.7036 -1.2567 0.5512
F -3.7470 -1.9526 0.9986
F -1.8458 -2.1119 -0.0108
H -2.2201 -0.6962 1.3414